Electron affinities of radicals, calculated (gas phase, 298.15 K, ±0.03 eV):

radical                            anion                               electron affinity (eV)
[CH2]S(=O)(=O)c1cc(Br)nc(C(C)C)n1  [CH2-]S(=O)(=O)c1cc(Br)nc(C(C)C)n1  2.868